Computed reaction thermochemistry (gas phase, 298.15 K, machine-learned potential, ±3 kJ/mol)

| reaction | reaction enthalpy (kJ/mol) | Gibbs energy of reaction (kJ/mol) |
| --- | --- | --- |
| CC#CN1C=CNC=C1 + O (water) ⇌ CC#CN1C=CNC(O)C1 | -64 | -14 |
| CC(=O)N1C=CNC=C1 + Br (hydrogen bromide) ⇌ CC(=O)N1C=CNC(Br)C1 | -76 | -29 |
| CC(=O)ON1C=CNC=C1 + O (water) ⇌ CC(=O)ON1C=CNCC1O | -44 | 7 |
| CC(C)N1C=CNC=C1 + Cl (hydrogen chloride) ⇌ CC(C)N1C=CNCC1Cl | -71 | -24 |
| CCN1C=CNC=C1 + Cl (hydrogen chloride) ⇌ CCN1C=CNCC1Cl | -65 | -19 |
| CON1C=CNC=C1 + [H][H] (hydrogen) ⇌ CON1C=CNCC1 | -103 | -63 |